Proton affinities (computed, isolated molecules, 298.15 K, ±0.5 kcal/mol)

**COCC(C)N=O**

ion formed	atom	proton affinity (kcal/mol)
C[OH+]CC(C)N=O	O	195.3

**COCC(CC#N)N=O**

ion formed	atom	proton affinity (kcal/mol)
COCC(CC#[NH+])N=O	N	193.8
C[OH+]CC(CC#N)N=O	O	190.8

**COCC(N=O)B(O)O**

ion formed	atom	proton affinity (kcal/mol)
C[OH+]CC(N=O)B(O)O	O	200.4

**COCC(N=O)P(C)C**

ion formed	atom	proton affinity (kcal/mol)
COCC(N=O)[PH+](C)C	P	224.2
C[OH+]CC(N=O)P(C)C	O	197.6

**COCC(N=O)[N+](=O)[O-]**

ion formed	atom	proton affinity (kcal/mol)
C[OH+]CC(N=O)[N+](=O)[O-]	O	190.2

**COCCC(F)N=O**

ion formed	atom	proton affinity (kcal/mol)
C[OH+]CCC(F)N=O	O	194.2

**COCCCN=O**

ion formed	atom	proton affinity (kcal/mol)
C[OH+]CCCN=O	O	201.3

**COCCN=O**

ion formed	atom	proton affinity (kcal/mol)
C[OH+]CCN=O	O	193.1